## Conformers (computed, gas phase, atoms numbered as in the SMILES, hydrogens last, machine-learned potential, ±0.004 eV)

### C[C@@H]1SC[C@@H](F)[C@H](C)S1

conformer: shape | energy above the lowest (eV)
1: C1 on C2 equatorial; F6 on C5 equatorial; C8 on C7 equatorial | 0.000
2: differs in other angles | 0.157
3: differs in other angles | 0.270
4: differs in other angles | 0.279

### C[C@@H]1SC[C@H](F)[C@H](C)S1

1: C1 on C2 equatorial; F6 on C5 axial; C8 on C7 equatorial | 0.000
2: differs in other angles | 0.073
3: differs in other angles | 0.147